Molecules in contact, computed (gas phase, best geometry found, against the relaxed molecules far apart, ±0.1 kcal/mol):

| pair | interaction energy (kcal/mol) | closest contact |
| --- | --- | --- |
| CC(=O)/C=C/Cl with c1cnc[nH]1 | -7.1 | O···H 1.94 Å |